Computed tautomeric equilibria (isolated molecules, 298.15 K, ±0.014 to 0.04 eV)

| tautomer A | tautomer B | ΔH (A to B) (eV) | ΔG (A to B) (eV) |
| --- | --- | --- | --- |
| CC(=O)N1CCCO1 | C=C(O)N1CCCO1 | 0.928 | 0.958 |
| C#Cc1ccn[nH]1 | C#Cc1cc[nH]n1 | 0.030 | 0.031 |
| FC(F)(F)c1nc(S)cs1 | FC(F)(F)C1=NC(=S)CS1 | 0.507 | 0.520 |
| C=Cc1cc(N)ccn1 | C=Cc1cc(=N)cc[nH]1 | 0.677 | 0.661 |
| COC(=O)C(N)C(=O)OCc1ccccc1 | COC(=O)C(N)=C(O)OCc1ccccc1 | 0.514 | 0.516 |
| COC(=O)C(N)C(=O)OCc1ccccc1 | COC(=O)C(=N)C(O)OCc1ccccc1 | 0.885 | 0.881 |
| COC(=O)C(N)C(=O)OCc1ccccc1 | COC(O)C(=N)C(=O)OCc1ccccc1 | 0.907 | 0.899 |
| COC(=O)C(N)C(=O)OCc1ccccc1 | COC(O)=C(N)C(=O)OCc1ccccc1 | 0.517 | 0.521 |
| O=S(=O)(Nc1ccccn1)c1cnc2nccnc2n1 | O=S(=O)(N=c1cccc[nH]1)c1cnc2nccnc2n1 | 0.043 | 0.053 |
| CC(C=O)C1CO1 | CC(=CO)C1CO1 | 0.157 | 0.188 |
| CC(C)(C)C(O)C(=O)OCCl | CC(C)(C)C(O)=C(O)OCCl | 1.132 | 1.129 |
| CC(C)(C)C(O)C(=O)OCCl | CC(C)(C)C(=O)C(O)OCCl | 0.452 | 0.448 |
| COC(c1c(F)cccc1C=NO)C(C)(C)C | COC(c1c(F)cccc1CN=O)C(C)(C)C | 0.750 | 0.742 |
| Cc1cc(N(C)C)oc1S | CC1C=C(N(C)C)OC1=S | 0.166 | 0.195 |
| C=CC1CC1CC(C)=O | C=CC1CC1C=C(C)O | 0.329 | 0.350 |
| C=CC1CC1CC(C)=O | C=CC1CC1CC(=C)O | 0.518 | 0.543 |
| CC(=O)Nc1cccc2ccc(F)cc12 | CC(O)=Nc1cccc2ccc(F)cc12 | 0.351 | 0.385 |
| CC(=O)Nc1cccc2ccc(F)cc12 | C=C(O)Nc1cccc2ccc(F)cc12 | 0.984 | 1.018 |